# Computed deprotonation enthalpies (gas phase, 298.15 K, from a machine-learned potential, ±0.02 eV)

## O=P(O)(O)Oc1cccc(CBr)c1

| ion formed | atom | deprotonation enthalpy (eV) |
| --- | --- | --- |
| O=P([O-])(O)Oc1cccc(CBr)c1 | O | 13.845 |

## O=S(=O)(O)Oc1cccc(CCO)c1

| ion formed | atom | deprotonation enthalpy (eV) |
| --- | --- | --- |
| O=S(=O)([O-])Oc1cccc(CCO)c1 | O | 13.117 |
| O=S(=O)(O)Oc1cccc(CC[O-])c1 | O | 15.709 |

## O=[N+]([O-])Cc1cccc([N+](=O)[O-])c1

| ion formed | atom | deprotonation enthalpy (eV) |
| --- | --- | --- |
| O=[N+]([O-])[CH-]c1cccc([N+](=O)[O-])c1 | C | 14.330 |

## O=[N+]([O-])Nc1cccc(CF)c1

| ion formed | atom | deprotonation enthalpy (eV) |
| --- | --- | --- |
| O=[N+]([O-])[N-]c1cccc(CF)c1 | N | 14.259 |